Computed bond dissociation enthalpy by substituent (isolated molecules, 298.15 K, ±2 kJ/mol)

substituent,molecule,product,bond dissociation enthalpy (kJ/mol)
methoxy,COc1cccc2ccccc12,COc1cccc2c[c]ccc12 + [H],471.4
hydroxymethyl,OCc1cccc2ccccc12,OCc1cccc2c[c]ccc12 + [H],471.8
formyl,O=Cc1cccc2ccccc12,O=Cc1cccc2c[c]ccc12 + [H],472.0
vinyl,C=Cc1cccc2ccccc12,C=Cc1cccc2c[c]ccc12 + [H],472.1
2-furyl,c1coc(-c2cccc3ccccc23)c1,[c]1ccc2c(-c3ccco3)cccc2c1 + [H],472.1
carboxymethyl,O=C(O)Cc1cccc2ccccc12,O=C(O)Cc1cccc2c[c]ccc12 + [H],472.1
ethynyl,C#Cc1cccc2ccccc12,C#Cc1cccc2c[c]ccc12 + [H],472.2
4-chlorophenyl,Clc1ccc(-c2cccc3ccccc23)cc1,Clc1ccc(-c2cccc3c[c]ccc23)cc1 + [H],472.2

substituent,molecule,product,bond dissociation enthalpy (kJ/mol)
acetamido,CSCC(N)CNC(C)=O,CSCC(N)[CH]NC(C)=O + [H],386.1
formyl,CSCC(N)CC=O,CSCC(N)[CH]C=O + [H],389.3
cyano,CSCC(N)CC#N,CSCC(N)[CH]C#N + [H],395.9
carboxy,CSCC(N)CC(=O)O,CSCC(N)[CH]C(=O)O + [H],401.5
nitro,CSCC(N)C[N+](=O)[O-],CSCC(N)[CH][N+](=O)[O-] + [H],406.0
bromo,CSCC(N)CBr,CSCC(N)[CH]Br + [H],415.1
methyl,CCC(N)CSC,C[CH]C(N)CSC + [H],416.9
hydroxymethyl,CSCC(N)CCO,CSCC(N)[CH]CO + [H],420.0

substituent,molecule,product,bond dissociation enthalpy (kJ/mol)
dimethylamino,CN(C)CN(C=O)CC1CCC1,[CH2]N(C)C + O=C[N]CC1CCC1,367.4
oxiranyl,O=CN(CC1CCC1)CC1CO1,O=C[N]CC1CCC1 + [CH2]C1CO1,381.2
H,CN(C=O)CC1CCC1,[CH3] + O=C[N]CC1CCC1,383.6
carbamoyl,NC(=O)CN(C=O)CC1CCC1,[CH2]C(N)=O + O=C[N]CC1CCC1,388.9
methoxy,COCN(C=O)CC1CCC1,[CH2]OC + O=C[N]CC1CCC1,392.9
methylsulfinyl,CS(=O)CN(C=O)CC1CCC1,[CH2]S(C)=O + O=C[N]CC1CCC1,393.0
benzyl,O=CN(CCc1ccccc1)CC1CCC1,O=C[N]CC1CCC1 + [CH2]Cc1ccccc1,396.9
acetoxy,CC(=O)OCN(C=O)CC1CCC1,[CH2]OC(C)=O + O=C[N]CC1CCC1,401.1